Distorted molecules: calculated positions (Å), displacements from the relaxed shape (Å), forces (eV/Å, ±0.009) and work on the way back, half of force times distance (eV); atoms in the order of the SMILES, hydrogens last

N#CC[C@@H](O)C(=O)CCO

atom x y z dx dy dz Fx Fy Fz work
N1 -2.18 -1.54 0.78 -0.01 -0.07 0.03 2.69 3.79 -8.14 0.27
C2 -1.81 -1.02 -0.34 0.08 0.05 -0.04 -4.31 -5.70 11.82 0.55
C3 -1.41 -0.45 -1.50 0.02 0.07 0.07 -1.71 -1.36 -5.36 0.25
C4 -0.35 0.47 -1.33 -0.05 -0.02 0.00 4.20 3.33 -0.35 0.14
O5 -0.74 1.65 -0.60 -0.02 0.03 0.01 0.15 -1.00 -0.42 0.02
C6 0.86 -0.26 -0.66 -0.06 -0.03 0.07 2.96 -4.17 -3.20 0.14
O7 1.29 -1.41 -1.18 0.05 -0.10 -0.01 -2.52 5.35 2.52 0.34
C8 1.65 0.42 0.42 0.00 0.01 -0.01 1.27 -0.19 0.67 0.00
C9 1.04 -0.01 1.77 0.02 0.00 0.01 -2.30 -1.15 -2.37 0.03
O10 -0.34 0.54 1.85 -0.06 -0.01 -0.05 2.31 0.61 0.02 0.07
H11 -2.26 0.06 -2.00 0.00 0.07 0.06 0.37 -0.38 0.22 0.01
H12 -1.06 -1.30 -2.19 0.01 0.03 0.01 -0.39 1.06 0.72 -0.02
H13 0.06 0.87 -2.36 0.04 0.02 -0.05 -0.81 -0.87 1.92 0.07
H14 -0.83 1.36 0.32 -0.09 -0.03 -0.01 0.06 0.24 0.03 0.01
H15 2.76 0.08 0.45 0.08 0.03 0.05 -1.93 0.40 -0.45 0.08
H16 1.63 1.53 0.30 0.00 0.03 -0.05 -0.11 -0.79 0.15 0.02
H17 1.61 0.31 2.57 -0.03 -0.05 -0.01 1.05 0.77 1.76 0.04
H18 0.97 -1.14 1.76 -0.01 -0.04 -0.06 0.15 1.16 0.20 0.03
H19 -0.89 -0.20 1.99 0.03 -0.03 0.02 -1.13 -1.11 0.26 0.00

Sum of the work: 2.06 eV. Energy above the relaxed shape: 2.11 eV

COCC(=N)OC(C)=O

atom x y z dx dy dz Fx Fy Fz work
C1 -0.01 -1.48 -2.33 0.00 0.00 0.00 -0.08 -0.02 0.03 0.00
O2 1.26 -1.15 -1.77 0.00 0.00 0.00 -0.05 0.01 0.25 0.00
C3 1.16 -0.10 -0.85 0.00 0.00 0.00 0.43 1.30 -1.59 0.00
C4 0.72 -0.47 0.47 0.01 0.12 -0.04 -0.22 -8.22 3.28 0.56
N5 0.68 -1.76 0.94 0.00 0.00 0.00 0.06 4.80 -1.58 0.00
O6 0.40 0.45 1.39 0.00 0.00 0.00 -0.09 1.27 0.14 0.00
C7 -0.83 1.00 1.22 0.00 0.00 0.00 -0.49 0.40 0.11 0.00
C8 -1.07 2.08 2.23 0.00 0.00 0.00 -0.05 -0.05 0.00 0.00
O9 -1.59 0.64 0.36 0.00 0.00 0.00 0.17 0.03 0.04 0.00
H10 -0.40 -0.63 -2.89 0.00 0.00 0.00 0.01 0.01 -0.01 0.00
H11 -0.73 -1.75 -1.55 0.00 0.00 0.00 0.02 0.00 -0.02 0.00
H12 0.15 -2.32 -2.99 0.00 0.00 0.00 0.01 0.00 0.00 0.00
H13 0.48 0.68 -1.19 0.00 0.00 0.00 0.11 0.18 -0.34 0.00
H14 2.16 0.34 -0.74 0.00 0.00 0.00 0.07 0.10 -0.18 0.00
H15 0.99 -2.39 0.20 0.00 0.00 0.00 0.05 0.20 -0.17 0.00
H16 -1.07 1.64 3.22 0.00 0.00 0.00 0.00 0.00 0.02 0.00
H17 -0.27 2.81 2.19 0.00 0.00 0.00 0.01 0.01 -0.01 0.00
H18 -2.03 2.55 2.03 0.00 0.00 0.00 0.02 -0.02 0.01 0.00

Sum of the work: 0.56 eV. Energy above the relaxed shape: 0.60 eV